Computed bond dissociation enthalpy by substituent (gas phase, 298.15 K, ±2 kJ/mol)

substituent	molecule	product	bond dissociation enthalpy (kJ/mol)
H	COCc1ccc(N)cc1	C[O] + [CH2]c1ccc(N)cc1	302
bromo	Nc1ccc(COCBr)cc1	[CH2]c1ccc(N)cc1 + [O]CBr	310
propargyl	C#CCCOCc1ccc(N)cc1	C#CCC[O] + [CH2]c1ccc(N)cc1	304
trifluoromethyl	Nc1ccc(COCC(F)(F)F)cc1	[CH2]c1ccc(N)cc1 + [O]CC(F)(F)F	309
4-aminophenyl	Nc1ccc(COCc2ccc(N)cc2)cc1	[CH2]c1ccc(N)cc1 + Nc1ccc(C[O])cc1	307
trimethylsilyl	C[Si](C)(C)COCc1ccc(N)cc1	C[Si](C)(C)C[O] + [CH2]c1ccc(N)cc1	265